# Calculated proton affinities (isolated molecules, 298.15 K, machine-learned potential, ±0.5 kcal/mol)

## CS(=O)C1C=CNC=C1

ion formed: atom; proton affinity (kcal/mol)
CS(=O)C1C=C[NH2+]C=C1: N; 211.4

## C=CCC=CCO

C=CCC=CC[OH2+]: O; 196.8

## N#CCC(=O)NCO

N#CCC(=[OH+])NCO: O; 200.0
[NH+]#CCC(=O)NCO: N; 187.3